## Calculated heats of reaction (gas phase, 298.15 K, ±0.8 kcal/mol)

reaction: type; ΔH (kcal/mol); Gibbs energy of reaction (kcal/mol); log10 K
- C#Cc1cc(CO)nc(C=O)n1 + nitric acid (O[N+](=O)[O-]) -> C#Cc1nc(C=O)nc(CO)c1[N+](=O)[O-] + water (O): nitration of the aromatic ring with nitric acid; -19.9; -18.3; 13.4
- C#Cc1cc(CO)nc(C=O)n1 -> C#Cc1cc(C=O)nc(C=O)n1 + hydrogen ([H][H]): loss of hydrogen from the alcohol; 20.3; 11.6; -8.5
- C#Cc1cc(CO)nc(C=O)n1 + methylamine (CN) -> C#Cc1cc(CO)nc(C=NC)n1 + water (O): imine formation with methylamine; -7.6; -6.3; 4.6
- C#Cc1cc(CO)nc(C=O)n1 + water (O) -> C#Cc1cc(CO)nc(C(O)O)n1: hydration of the carbonyl group; -9.5; 2.0; -1.4
- C#Cc1cc(CO)nc(C=O)n1 + methane (C) -> acetylene (C#C) + Cc1cc(CO)nc(C=O)n1: exchange of groups with methane; 2.7; 2.2; -1.6
- C#Cc1cc(CO)nc(C=O)n1 + methanol (CO) -> C#Cc1cc(CO)nc(C(O)OC)n1: addition of methanol to the carbonyl group; -14.6; -1.7; 1.3
- C#Cc1cc(CO)nc(C=O)n1 + hydrogen ([H][H]) -> C=Cc1cc(CO)nc(C=O)n1: hydrogenation of the C#C bond to C=C; -45.6; -36.6; 26.8
- C#Cc1cc(CO)nc(C=O)n1 + hydrogen cyanide (C#N) -> C#Cc1cc(CO)nc(C(O)C#N)n1: addition of hydrogen cyanide to the carbonyl group; -15.4; -4.2; 3.0
- C=CCCc1cccc(C2CO2)c1 + hydrogen chloride (Cl) -> CC(Cl)CCc1cccc(C2CO2)c1: addition of hydrogen chloride to the C=C bond; -19.3; -7.9; 5.8
- C=CCCc1cccc(C2CO2)c1 + hydrogen bromide (Br) -> BrCCCCc1cccc(C2CO2)c1: addition of hydrogen bromide to the C=C bond; -17.6; -6.3; 4.6
- C=CCCc1cccc(C2CO2)c1 + chlorine (ClCl) -> C=CCCc1cc(C2CO2)ccc1Cl + hydrogen chloride (Cl): chlorination of the aromatic ring; -30.1; -29.4; 21.6
- C=CCCc1cccc(C2CO2)c1 + chlorine (ClCl) -> C=CCCc1cc(Cl)cc(C2CO2)c1 + hydrogen chloride (Cl): chlorination of the aromatic ring; -29.9; -29.3; 21.5
- C=CCCc1cccc(C2CO2)c1 + hydrogen chloride (Cl) -> ClCCCCc1cccc(C2CO2)c1: addition of hydrogen chloride to the C=C bond; -15.4; -4.1; 3.0
- C=CCCc1cccc(C2CO2)c1 + hydrogen ([H][H]) -> CCCCc1cccc(C2CO2)c1: hydrogenation of the C=C bond; -30.3; -21.7; 15.9
- C=CCCc1cccc(C2CO2)c1 + water (O) -> CC(O)CCc1cccc(C2CO2)c1: addition of water to the C=C bond; -12.7; -1.4; 1.1
- C=CCCc1cccc(C2CO2)c1 + hydrogen bromide (Br) -> CC(Br)CCc1cccc(C2CO2)c1: addition of hydrogen bromide to the C=C bond; -21.3; -9.8; 7.2